Tautomers, calculated (isolated molecules, 298.15 K, machine-learned potential, ±0.02 eV)

| tautomer A | tautomer B | ΔH (A to B) (eV) | ΔG (A to B) (eV) | B at equilibrium (%) |
| --- | --- | --- | --- | --- |
| CN(C)c1cnc(CN)[nH]1 | CN(C)c1c[nH]c(CN)n1 | -0.140 | -0.139 | >99 |